Calculated effects of one substituent (isolated molecules, 298.15 K, ±3 kJ/mol):

Bond dissociation enthalpy

substituent,molecule,product,bond dissociation enthalpy (kJ/mol)
methylthio,CSCC(=O)c1cccc(C(=O)O)c1,CSCC(=O)c1[c]ccc(C(=O)O)c1 + [H],469
methoxy,COCC(=O)c1cccc(C(=O)O)c1,COCC(=O)c1[c]ccc(C(=O)O)c1 + [H],470
methyl,CCC(=O)c1cccc(C(=O)O)c1,CCC(=O)c1[c]ccc(C(=O)O)c1 + [H],470
cyano,N#CCC(=O)c1cccc(C(=O)O)c1,N#CCC(=O)c1[c]ccc(C(=O)O)c1 + [H],470
ethyl,CCCC(=O)c1cccc(C(=O)O)c1,CCCC(=O)c1[c]ccc(C(=O)O)c1 + [H],470
acetamido,CC(=O)NCC(=O)c1cccc(C(=O)O)c1,CC(=O)NCC(=O)c1[c]ccc(C(=O)O)c1 + [H],471
H,CC(=O)c1cccc(C(=O)O)c1,CC(=O)c1[c]ccc(C(=O)O)c1 + [H],471
formyl,O=CCC(=O)c1cccc(C(=O)O)c1,O=CCC(=O)c1[c]ccc(C(=O)O)c1 + [H],471
chloro,O=C(O)c1cccc(C(=O)CCl)c1,O=C(CCl)c1[c]ccc(C(=O)O)c1 + [H],471
methoxycarbonyl,COC(=O)CC(=O)c1cccc(C(=O)O)c1,COC(=O)CC(=O)c1[c]ccc(C(=O)O)c1 + [H],471
hydroxy,O=C(O)c1cccc(C(=O)CO)c1,O=C(CO)c1[c]ccc(C(=O)O)c1 + [H],472
nitro,O=C(O)c1cccc(C(=O)C[N+](=O)[O-])c1,O=C(C[N+](=O)[O-])c1[c]ccc(C(=O)O)c1 + [H],473

substituent,molecule,product,bond dissociation enthalpy (kJ/mol)
isopropyl,CC(=O)COC(=O)CC(C)C,[CH2]C(C)=O + CC(C)CC([O])=O,344
ethynyl,C#CCC(=O)OCC(C)=O,C#CCC([O])=O + [CH2]C(C)=O,345
trimethylsilyl,CC(=O)COC(=O)C[Si](C)(C)C,[CH2]C(C)=O + C[Si](C)(C)CC([O])=O,346
benzyl,CC(=O)COC(=O)CCc1ccccc1,[CH2]C(C)=O + [O]C(=O)CCc1ccccc1,346
chloro,CC(=O)COC(=O)CCl,[CH2]C(C)=O + [O]C(=O)CCl,347
aminomethyl,CC(=O)COC(=O)CCN,[CH2]C(C)=O + NCCC([O])=O,348
formyl,CC(=O)COC(=O)CC=O,[CH2]C(C)=O + [O]C(=O)CC=O,352
acetyl,CC(=O)COC(=O)CC(C)=O,[CH2]C(C)=O + CC(=O)CC([O])=O,352
acetamido,CC(=O)COC(=O)CNC(C)=O,[CH2]C(C)=O + CC(=O)NCC([O])=O,352
methylsulfonyl,CC(=O)COC(=O)CS(C)(=O)=O,[CH2]C(C)=O + CS(=O)(=O)CC([O])=O,357
carbamoyl,CC(=O)COC(=O)CC(N)=O,[CH2]C(C)=O + NC(=O)CC([O])=O,358
dihydroxyboryl,CC(=O)COC(=O)CB(O)O,[CH2]C(C)=O + [O]C(=O)CB(O)O,358

Deprotonation enthalpy

substituent,molecule,product,deprotonation enthalpy (kJ/mol)
cyano,N#CCNCC1CC1,N#CC[N-]CC1CC1,1562
acetamido,CC(=O)NCNCC1CC1,CC(=O)NC[N-]CC1CC1,1574
trifluoromethyl,FC(F)(F)CNCC1CC1,FC(F)(F)C[N-]CC1CC1,1574
formyl,O=CCNCC1CC1,O=CC[N-]CC1CC1,1579
hydroxy,OCNCC1CC1,OC[N-]CC1CC1,1584
methoxy,COCNCC1CC1,COC[N-]CC1CC1,1589
phenyl,c1ccc(CNCC2CC2)cc1,c1ccc(C[N-]CC2CC2)cc1,1604
ethynyl,C#CCNCC1CC1,C#CC[N-]CC1CC1,1605
dimethylamino,CN(C)CNCC1CC1,CN(C)C[N-]CC1CC1,1610
tert-butyl,CC(C)(C)CNCC1CC1,CC(C)(C)C[N-]CC1CC1,1614
ethyl,CCCNCC1CC1,CCC[N-]CC1CC1,1618
isopropyl,CC(C)CNCC1CC1,CC(C)C[N-]CC1CC1,1620